# Isomers of C8H10N2O (calculated, gas phase, 298.15 K, ±0.9 kJ/mol)

| isomer | relative enthalpy (kJ/mol) |
| --- | --- |
| CC#C/N=C/C=C\NC(C)=O | 0.0 |
| CC#C/N=C/C=C/NC(C)=O | 17.2 |
| CC#C/N=C\C=C\NC(C)=O | 19.6 |
| CC#C/N=C\C=C/NC(C)=O | 27.4 |